Computed positions (Å), molecules relaxed and distorted. Atoms in the order of the SMILES, hydrogens last

## C=CC[C@@H](F)Cc1ccc(N)cc1

Relaxed:
{"atoms": ["C", "C", "C", "C", "F", "C", "C", "C", "C", "C", "N", "C", "C", "H", "H", "H", "H", "H", "H", "H", "H", "H", "H", "H", "H", "H", "H"],
 "positions": [[0.346, -3.011, -2.583], [-0.839, -2.641, -2.097], [-1.017, -1.836, -0.849], [-1.741, -0.529, -1.103], [-3.012, -0.827, -1.607], [-1.926, 0.324, 0.141], [-0.619, 0.854, 0.663], [0.049, 1.884, -0.001], [1.275, 2.357, 0.442], [1.874, 1.811, 1.579], [3.137, 2.241, 1.997], [1.214, 0.782, 2.252], [-0.012, 0.316, 1.795], [0.425, -3.587, -3.493], [1.266, -2.748, -2.077], [-1.743, -2.916, -2.625], [-1.602, -2.399, -0.116], [-0.045, -1.616, -0.402], [-1.227, 0.042, -1.878], [-2.595, 1.146, -0.119], [-2.424, -0.276, 0.904], [-0.399, 2.33, -0.881], [1.774, 3.154, -0.094], [3.367, 3.178, 1.712], [3.315, 2.107, 2.977], [1.664, 0.345, 3.133], [-0.505, -0.484, 2.333]]}

7.281 eV higher:
{"atoms": ["C", "C", "C", "C", "F", "C", "C", "C", "C", "C", "N", "C", "C", "H", "H", "H", "H", "H", "H", "H", "H", "H", "H", "H", "H", "H", "H"],
 "positions": [[0.408, -3.077, -2.593], [-0.72, -2.687, -2.066], [-1.045, -1.899, -0.937], [-1.798, -0.613, -1.235], [-3.125, -0.772, -1.696], [-1.996, 0.382, 0.164], [-0.661, 0.865, 0.631], [0.125, 1.919, -0.1], [1.246, 2.313, 0.424], [1.917, 1.773, 1.571], [3.117, 2.262, 1.96], [1.345, 0.896, 2.379], [-0.087, 0.159, 1.858], [0.421, -3.611, -3.47], [1.108, -2.661, -2.082], [-1.723, -2.92, -2.519], [-1.542, -2.408, -0.295], [0.068, -1.756, -0.359], [-1.119, 0.05, -1.912], [-2.538, 1.12, -0.1], [-2.322, -0.365, 0.916], [-0.406, 2.276, -0.85], [1.824, 3.1, -0.001], [3.338, 3.172, 1.763], [3.416, 2.085, 3.016], [1.691, 0.18, 3.164], [-0.39, -0.481, 2.358]]}

## C=C(C)NC(=O)Nc1ccc([N+](=O)[O-])cc1

Relaxed:
{"atoms": ["C", "C", "C", "N", "C", "O", "N", "C", "C", "C", "C", "N", "O", "O", "C", "C", "H", "H", "H", "H", "H", "H", "H", "H", "H", "H", "H"],
 "positions": [[-0.212, 2.552, -2.037], [1.118, 2.489, -1.88], [2.076, 2.962, -2.929], [1.768, 2.013, -0.733], [1.398, 1.077, 0.217], [2.05, 0.941, 1.232], [0.304, 0.322, -0.118], [-0.28, -0.704, 0.626], [-1.294, -1.437, -0.003], [-1.941, -2.462, 0.662], [-1.568, -2.746, 1.967], [-2.245, -3.829, 2.678], [-3.11, -4.451, 2.076], [-1.909, -4.049, 3.832], [-0.571, -2.031, 2.611], [0.08, -1.005, 1.943], [-0.611, 2.907, -2.973], [-0.908, 2.303, -1.252], [1.542, 3.392, -3.772], [2.7, 2.14, -3.28], [2.736, 3.727, -2.518], [2.674, 2.398, -0.528], [-0.06, 0.457, -1.047], [-1.568, -1.203, -1.023], [-2.721, -3.037, 0.188], [-0.311, -2.282, 3.627], [0.862, -0.444, 2.426]]}

0.726 eV higher:
{"atoms": ["C", "C", "C", "N", "C", "O", "N", "C", "C", "C", "C", "N", "O", "O", "C", "C", "H", "H", "H", "H", "H", "H", "H", "H", "H", "H", "H"],
 "positions": [[-0.224, 2.564, -2.014], [1.114, 2.475, -1.873], [2.062, 2.964, -2.9], [1.741, 2.009, -0.727], [1.373, 1.059, 0.184], [2.048, 0.944, 1.263], [0.294, 0.301, -0.094], [-0.255, -0.665, 0.622], [-1.286, -1.391, 0.006], [-1.98, -2.449, 0.659], [-1.567, -2.758, 1.961], [-2.249, -3.806, 2.665], [-3.082, -4.469, 2.11], [-1.937, -4.074, 3.821], [-0.573, -2.0, 2.582], [0.082, -1.027, 1.935], [-0.575, 2.881, -2.991], [-0.879, 2.322, -1.252], [1.542, 3.361, -3.761], [2.681, 2.158, -3.277], [2.735, 3.739, -2.502], [2.689, 2.388, -0.533], [-0.07, 0.474, -1.068], [-1.612, -1.23, -1.019], [-2.692, -3.034, 0.169], [-0.319, -2.28, 3.64], [0.876, -0.458, 2.424]]}